## Bond dissociation enthalpies (calculated, isolated molecules, 298.15 K, from a machine-learned potential, ±0.02 eV)

### C=CC(OC#N)[N+](=O)[O-]

{"bond": "C-H", "radicals_formed": "[CH]=CC(OC#N)[N+](=O)[O-] + [H]", "bond_dissociation_enthalpy_ev": 4.870}
{"bond": "C-H", "radicals_formed": "C=[C]C(OC#N)[N+](=O)[O-] + [H]", "bond_dissociation_enthalpy_ev": 4.828}
{"bond": "C-O", "radicals_formed": "C=CC([O])[N+](=O)[O-] + [C]#N", "bond_dissociation_enthalpy_ev": 4.512}
{"bond": "C-C", "radicals_formed": "[CH]=C + N#CO[CH][N+](=O)[O-]", "bond_dissociation_enthalpy_ev": 4.464}
{"bond": "C-H", "radicals_formed": "C=C[C](OC#N)[N+](=O)[O-] + [H]", "bond_dissociation_enthalpy_ev": 3.775}
{"bond": "C-O", "radicals_formed": "C=C[CH][N+](=O)[O-] + N#C[O]", "bond_dissociation_enthalpy_ev": 1.937}
{"bond": "C-N", "radicals_formed": "C=C[CH]OC#N + O=[N+][O-]", "bond_dissociation_enthalpy_ev": 1.778}

### C=CC(OC#N)c1ccc(C(F)(F)F)cc1

{"bond": "C-F", "radicals_formed": "C=CC(OC#N)c1ccc([C](F)F)cc1 + [F]", "bond_dissociation_enthalpy_ev": 5.129}
{"bond": "C-H", "radicals_formed": "C=CC(OC#N)c1c[c]c(C(F)(F)F)cc1 + [H]", "bond_dissociation_enthalpy_ev": 4.962}
{"bond": "C-H", "radicals_formed": "C=CC(OC#N)c1[c]cc(C(F)(F)F)cc1 + [H]", "bond_dissociation_enthalpy_ev": 4.931}
{"bond": "C-H", "radicals_formed": "[CH]=CC(OC#N)c1ccc(C(F)(F)F)cc1 + [H]", "bond_dissociation_enthalpy_ev": 4.860}
{"bond": "C-C", "radicals_formed": "C=CC(OC#N)c1cc[c]cc1 + F[C](F)F", "bond_dissociation_enthalpy_ev": 4.764}
{"bond": "C-H", "radicals_formed": "C=[C]C(OC#N)c1ccc(C(F)(F)F)cc1 + [H]", "bond_dissociation_enthalpy_ev": 4.755}
{"bond": "C-O", "radicals_formed": "C=CC([O])c1ccc(C(F)(F)F)cc1 + [C]#N", "bond_dissociation_enthalpy_ev": 4.754}
{"bond": "C-C", "radicals_formed": "[CH]=C + N#CO[CH]c1ccc(C(F)(F)F)cc1", "bond_dissociation_enthalpy_ev": 3.907}
{"bond": "C-C", "radicals_formed": "C=C[CH]OC#N + FC(F)(F)c1cc[c]cc1", "bond_dissociation_enthalpy_ev": 3.850}
{"bond": "C-H", "radicals_formed": "C=C[C](OC#N)c1ccc(C(F)(F)F)cc1 + [H]", "bond_dissociation_enthalpy_ev": 3.491}
{"bond": "C-O", "radicals_formed": "C=C[CH]c1ccc(C(F)(F)F)cc1 + N#C[O]", "bond_dissociation_enthalpy_ev": 1.908}

### C=CC(OC#N)c1ccc(C)cc1

{"bond": "C-H", "radicals_formed": "C=CC(OC#N)c1[c]cc(C)cc1 + [H]", "bond_dissociation_enthalpy_ev": 4.909}
{"bond": "C-H", "radicals_formed": "C=CC(OC#N)c1c[c]c(C)cc1 + [H]", "bond_dissociation_enthalpy_ev": 4.890}
{"bond": "C-H", "radicals_formed": "[CH]=CC(OC#N)c1ccc(C)cc1 + [H]", "bond_dissociation_enthalpy_ev": 4.871}
{"bond": "C-O", "radicals_formed": "C=CC([O])c1ccc(C)cc1 + [C]#N", "bond_dissociation_enthalpy_ev": 4.802}
{"bond": "C-H", "radicals_formed": "C=[C]C(OC#N)c1ccc(C)cc1 + [H]", "bond_dissociation_enthalpy_ev": 4.743}
{"bond": "C-C", "radicals_formed": "C=CC(OC#N)c1cc[c]cc1 + [CH3]", "bond_dissociation_enthalpy_ev": 4.505}
{"bond": "C-C", "radicals_formed": "[CH]=C + Cc1ccc([CH]OC#N)cc1", "bond_dissociation_enthalpy_ev": 3.920}
{"bond": "C-C", "radicals_formed": "C=C[CH]OC#N + Cc1cc[c]cc1", "bond_dissociation_enthalpy_ev": 3.905}
{"bond": "C-H", "radicals_formed": "[CH2]c1ccc(C(C=C)OC#N)cc1 + [H]", "bond_dissociation_enthalpy_ev": 3.887}
{"bond": "C-H", "radicals_formed": "C=C[C](OC#N)c1ccc(C)cc1 + [H]", "bond_dissociation_enthalpy_ev": 3.488}
{"bond": "C-O", "radicals_formed": "C=C[CH]c1ccc(C)cc1 + N#C[O]", "bond_dissociation_enthalpy_ev": 1.971}

### C=CC(OC#N)c1ccc([N+](=O)[O-])cc1

{"bond": "C-H", "radicals_formed": "C=CC(OC#N)c1c[c]c([N+](=O)[O-])cc1 + [H]", "bond_dissociation_enthalpy_ev": 5.029}
{"bond": "C-H", "radicals_formed": "C=CC(OC#N)c1[c]cc([N+](=O)[O-])cc1 + [H]", "bond_dissociation_enthalpy_ev": 4.940}
{"bond": "C-H", "radicals_formed": "[CH]=CC(OC#N)c1ccc([N+](=O)[O-])cc1 + [H]", "bond_dissociation_enthalpy_ev": 4.862}
{"bond": "C-H", "radicals_formed": "C=[C]C(OC#N)c1ccc([N+](=O)[O-])cc1 + [H]", "bond_dissociation_enthalpy_ev": 4.763}
{"bond": "C-O", "radicals_formed": "C=CC([O])c1ccc([N+](=O)[O-])cc1 + [C]#N", "bond_dissociation_enthalpy_ev": 4.743}
{"bond": "C-C", "radicals_formed": "[CH]=C + N#CO[CH]c1ccc([N+](=O)[O-])cc1", "bond_dissociation_enthalpy_ev": 3.879}
{"bond": "C-C", "radicals_formed": "C=C[CH]OC#N + O=[N+]([O-])c1cc[c]cc1", "bond_dissociation_enthalpy_ev": 3.846}
{"bond": "C-H", "radicals_formed": "C=C[C](OC#N)c1ccc([N+](=O)[O-])cc1 + [H]", "bond_dissociation_enthalpy_ev": 3.479}
{"bond": "C-N", "radicals_formed": "C=CC(OC#N)c1cc[c]cc1 + O=[N+][O-]", "bond_dissociation_enthalpy_ev": 3.146}
{"bond": "C-O", "radicals_formed": "C=C[CH]c1ccc([N+](=O)[O-])cc1 + N#C[O]", "bond_dissociation_enthalpy_ev": 1.865}

### C=CC(S)OC#N

{"bond": "C-H", "radicals_formed": "[CH]=CC(S)OC#N + [H]", "bond_dissociation_enthalpy_ev": 4.850}
{"bond": "C-H", "radicals_formed": "C=[C]C(S)OC#N + [H]", "bond_dissociation_enthalpy_ev": 4.739}
{"bond": "C-O", "radicals_formed": "C=CC([O])S + [C]#N", "bond_dissociation_enthalpy_ev": 4.548}
{"bond": "C-C", "radicals_formed": "[CH]=C + N#CO[CH]S", "bond_dissociation_enthalpy_ev": 4.238}
{"bond": "S-H", "radicals_formed": "C=CC([S])OC#N + [H]", "bond_dissociation_enthalpy_ev": 3.810}
{"bond": "C-H", "radicals_formed": "C=C[C](S)OC#N + [H]", "bond_dissociation_enthalpy_ev": 3.643}
{"bond": "C-S", "radicals_formed": "C=C[CH]OC#N + [SH]", "bond_dissociation_enthalpy_ev": 2.611}
{"bond": "C-O", "radicals_formed": "C=C[CH]S + N#C[O]", "bond_dissociation_enthalpy_ev": 2.068}

### C=CCC(C=C)OC#N

{"bond": "C-H", "radicals_formed": "[CH]=CCC(C=C)OC#N + [H]", "bond_dissociation_enthalpy_ev": 4.856}
{"bond": "C-H", "radicals_formed": "[CH]=CC(CC=C)OC#N + [H]", "bond_dissociation_enthalpy_ev": 4.856}
{"bond": "C-O", "radicals_formed": "C=CCC([O])C=C + [C]#N", "bond_dissociation_enthalpy_ev": 4.818}
{"bond": "C-H", "radicals_formed": "C=[C]C(CC=C)OC#N + [H]", "bond_dissociation_enthalpy_ev": 4.783}
{"bond": "C-H", "radicals_formed": "C=[C]CC(C=C)OC#N + [H]", "bond_dissociation_enthalpy_ev": 4.736}
{"bond": "C-C", "radicals_formed": "C=CC[CH]OC#N + [CH]=C", "bond_dissociation_enthalpy_ev": 4.442}
{"bond": "C-C", "radicals_formed": "[CH]=C + [CH2]C(C=C)OC#N", "bond_dissociation_enthalpy_ev": 4.420}
{"bond": "C-H", "radicals_formed": "C=C[CH]C(C=C)OC#N + [H]", "bond_dissociation_enthalpy_ev": 3.784}
{"bond": "C-H", "radicals_formed": "C=CC[C](C=C)OC#N + [H]", "bond_dissociation_enthalpy_ev": 3.708}
{"bond": "C-C", "radicals_formed": "[CH2]C=C + C=C[CH]OC#N", "bond_dissociation_enthalpy_ev": 2.751}
{"bond": "C-O", "radicals_formed": "C=C[CH]CC=C + N#C[O]", "bond_dissociation_enthalpy_ev": 2.365}

### C=CCOC#N

{"bond": "C-H", "radicals_formed": "[CH]=CCOC#N + [H]", "bond_dissociation_enthalpy_ev": 4.857}
{"bond": "C-H", "radicals_formed": "C=[C]COC#N + [H]", "bond_dissociation_enthalpy_ev": 4.773}
{"bond": "C-O", "radicals_formed": "C=CC[O] + [C]#N", "bond_dissociation_enthalpy_ev": 4.757}
{"bond": "C-C", "radicals_formed": "[CH]=C + [CH2]OC#N", "bond_dissociation_enthalpy_ev": 4.453}
{"bond": "C-H", "radicals_formed": "C=C[CH]OC#N + [H]", "bond_dissociation_enthalpy_ev": 3.726}
{"bond": "C-O", "radicals_formed": "[CH2]C=C + N#C[O]", "bond_dissociation_enthalpy_ev": 2.236}

### C#CCC(C=C)OC(C)=N

{"bond": "C-H", "radicals_formed": "[C]#CCC(C=C)OC(C)=N + [H]", "bond_dissociation_enthalpy_ev": 5.781}
{"bond": "C-C", "radicals_formed": "[C]#C + [CH2]C(C=C)OC(C)=N", "bond_dissociation_enthalpy_ev": 5.474}
{"bond": "C-H", "radicals_formed": "[CH]=CC(CC#C)OC(C)=N + [H]", "bond_dissociation_enthalpy_ev": 4.834}
{"bond": "C-H", "radicals_formed": "C#CCC([C]=C)OC(C)=N + [H]", "bond_dissociation_enthalpy_ev": 4.775}
{"bond": "C-C", "radicals_formed": "C#CC[CH]OC(C)=N + [CH]=C", "bond_dissociation_enthalpy_ev": 4.345}
{"bond": "C-O", "radicals_formed": "C#CCC([O])C=C + C[C]=N", "bond_dissociation_enthalpy_ev": 4.292}
{"bond": "N-H", "radicals_formed": "C#CCC(C=C)OC(C)=[N] + [H]", "bond_dissociation_enthalpy_ev": 4.272}
{"bond": "C-H", "radicals_formed": "C#CCC(C=C)OC([CH2])=N + [H]", "bond_dissociation_enthalpy_ev": 4.175}
{"bond": "C-C", "radicals_formed": "C#CCC(C=C)O[C]=N + [CH3]", "bond_dissociation_enthalpy_ev": 4.134}
{"bond": "C-H", "radicals_formed": "C#C[CH]C(C=C)OC(C)=N + [H]", "bond_dissociation_enthalpy_ev": 3.932}
{"bond": "C-H", "radicals_formed": "C#CC[C](C=C)OC(C)=N + [H]", "bond_dissociation_enthalpy_ev": 3.714}
{"bond": "C-O", "radicals_formed": "C#CC[CH]C=C + CC(=N)[O]", "bond_dissociation_enthalpy_ev": 2.905}
{"bond": "C-C", "radicals_formed": "C#C[CH2] + C=C[CH]OC(C)=N", "bond_dissociation_enthalpy_ev": 2.733}